# Geometry and vibrations (calculated, gas phase, Å, at the energy minimum)

## C=C[C@H](O/C=C\CF)C(=O)OC, C8H11FO3

23
C=C[C@H](O/C=C\CF)C(=O)OC
C 2.2376 -0.2227 -2.0059
C 1.0079 0.2270 -2.2360
C 0.0829 0.7210 -1.1620
O 0.6936 0.5751 0.0963
C 0.1024 1.2663 1.1064
C 0.3955 1.0425 2.3865
C 1.3542 -0.0007 2.8349
F 2.5371 0.5910 3.2854
C -1.2425 -0.0270 -1.2887
O -1.9971 0.1629 -2.2077
O -1.4416 -0.9008 -0.3058
C -2.6679 -1.6385 -0.4143
H 2.8551 -0.5639 -2.8229
H 2.6466 -0.2528 -1.0076
H 0.5929 0.2586 -3.2347
H -0.1547 1.7740 -1.3494
H -0.6085 2.0269 0.8023
H -0.0809 1.6683 3.1262
H 1.6118 -0.6720 2.0198
H 0.9559 -0.5733 3.6711
H -2.6791 -2.2096 -1.3383
H -3.5146 -0.9579 -0.4027
H -2.6870 -2.2946 0.4473

Frequencies (harmonic, cm-1): 13, 30, 36, 65, 90, 125, 143, 164, 202, 244, 262, 292, 335, 364, 489, 542, 571, 584, 668, 699, 768, 810, 891, 947, 958, 969, 995, 1002, 1022, 1034, 1064, 1085, 1179, 1186, 1197, 1222, 1272, 1292, 1293, 1317, 1328, 1364, 1396, 1448, 1457, 1479, 1497, 1506, 1522, 1695, 1725, 1792, 3018, 3070, 3071, 3135, 3154, 3155, 3165, 3187, 3190, 3212, 3262
Zero-point energy: 480.0 kJ/mol
Entropy at 298.15 K (vibrations below 60 cm^-1 counted as 60): 487.1 J/(mol K)
Rotational constants (GHz): 1.267, 0.541, 0.433

## C=C[C@H](O/C=C/CF)P(C)C, C8H14FOP

25
C=C[C@H](O/C=C/CF)P(C)C
C 1.5022 -1.2045 -1.0144
C 0.6718 -0.9152 -0.0127
C -0.4748 0.0315 -0.1191
O -0.6568 0.7556 1.1019
C 0.2249 1.7427 1.3739
C 1.2780 2.1404 0.6542
C 2.1149 3.2677 1.1325
F 1.9635 4.3805 0.3003
P -2.1442 -0.7608 -0.4247
C -1.7757 -1.6108 -2.0075
C -2.0538 -2.1924 0.7221
H 1.4207 -0.7109 -1.9746
H 2.2860 -1.9387 -0.8987
H 0.7774 -1.4109 0.9451
H -0.3214 0.7328 -0.9464
H -0.0274 2.2214 2.3111
H 1.5527 1.6657 -0.2752
H 1.8285 3.5722 2.1387
H 3.1757 3.0209 1.1199
H -1.6626 -0.8770 -2.8050
H -2.6282 -2.2422 -2.2562
H -0.8789 -2.2283 -1.9532
H -1.2133 -2.8520 0.5081
H -2.9792 -2.7602 0.6339
H -1.9799 -1.8277 1.7459

Frequencies (harmonic, cm-1): 40, 46, 73, 94, 120, 130, 168, 196, 206, 242, 247, 269, 292, 310, 338, 383, 472, 516, 608, 648, 691, 731, 794, 823, 835, 894, 910, 928, 935, 966, 970, 973, 1016, 1017, 1025, 1155, 1163, 1226, 1253, 1272, 1307, 1313, 1317, 1323, 1328, 1373, 1415, 1457, 1465, 1472, 1478, 1483, 1518, 1680, 1704, 3020, 3029, 3034, 3058, 3111, 3120, 3123, 3124, 3130, 3141, 3166, 3188, 3217, 3236
Zero-point energy: 540.2 kJ/mol
Entropy at 298.15 K (vibrations below 60 cm^-1 counted as 60): 490.5 J/(mol K)
Rotational constants (GHz): 1.777, 0.415, 0.391